## Computed tautomeric equilibria (gas phase, 298.15 K, ±0.5 kcal/mol)

| tautomer A | tautomer B | ΔH (A to B) (kcal/mol) | ΔG (A to B) (kcal/mol) |
| --- | --- | --- | --- |
| COCOC(=O)NCC(N)=O | COCOC(O)=NC=C(N)O | 37.8 | 37.9 |
| COCOC(=O)NCC(N)=O | COCOC(O)=NCC(N)=O | 17.9 | 18.6 |
| COCOC(=O)NCC(N)=O | COCOC(=O)NCC(=N)O | 13.4 | 13.5 |
| COCOC(=O)NCC(N)=O | COCOC(O)=NCC(=N)O | 30.7 | 30.5 |
| COCOC(=O)NCC1CC1 | COCOC(O)=NCC1CC1 | 19.9 | 20.1 |
| COCOC(=O)NCC=O | COCOC(O)=NC=CO | 21.7 | 22.1 |
| COCOC(=O)NCC=O | COCOC(O)=NCC=O | 20.8 | 21.7 |
| COCOC(=O)NCC=O | COCOC(=O)NC=CO | 5.9 | 6.5 |
| COCOC(=O)NCCN | COCOC(O)=NCCN | 16.0 | 17.4 |